**Isomers (computed, isolated molecules, 298.15 K, ±0.02 eV)**

C10H13NOS:

isomer	relative enthalpy (eV)
N=C(CCc1ccccc1)OCS	0.000
C[S@](=O)c1cccnc1C1CCC1	1.382

C3H5F3N2OS2:

isomer	relative enthalpy (eV)
C[S@](=O)NC(=S)NC(F)(F)F	0.000
CSNC(=S)NOC(F)(F)F	1.190

C10H11N7S:

isomer	relative enthalpy (eV)
c1cnnc(/N=N/[C@H]2CCCc3[nH]nnc3S2)c1	0.000
C=Cc1cnnnc1N(CSC)c1ccnnn1	1.063

C11H11NO:

isomer	relative enthalpy (eV)
Cc1ccc(C=C=CC(N)=O)cc1	0.000
Nc1ccc(/C=C/C=C/C=O)cc1	0.094
NC(=O)C=C=CCc1ccccc1	0.207
O/C=C/C=C/C=C/c1ccncc1	0.717
CC(=O)CC=C=Cc1ccncc1	0.961